Bonds broken and formed (computed, gas phase, 298.15 K, bond dissociation enthalpies in kcal/mol, machine-learned potential, ±0.5 kcal/mol):

NCc1ccc(C(N)=O)[nH]1 + [H][H] (hydrogen) → NC=O (formamide) + NCc1ccc[nH]1
Broken: C-C in NCc1ccc(C(N)=O)[nH]1 112.2, H-H in [H][H] (hydrogen) 104.1
Formed: C-H in NC=O (formamide) 93.8, C-H in NCc1ccc[nH]1 119.5
ΔH = 216.3 - 213.3 = 3.0 kcal/mol